Calculated positions (Å), relaxed positions (Å), forces (eV/Å, ±0.009) and work on the way back, half of force times distance (eV), distorted molecules. Atoms in the order of the SMILES, hydrogens last

C=CCCC(=O)/N=C/[N+](=O)[O-]

atom x y z x0 y0 z0 Fx Fy Fz work
C1 0.073 2.005 0.851 0.085 2.002 0.850 1.207 -0.623 -0.784 0.009
C2 -0.963 1.503 0.180 -0.965 1.534 0.173 0.067 0.459 -0.172 0.008
C3 -0.919 0.803 -1.151 -0.921 0.816 -1.142 -0.087 -0.574 0.264 -0.002
C4 0.469 0.485 -1.701 0.479 0.509 -1.661 0.833 1.950 2.808 0.084
C5 1.316 -0.390 -0.804 1.277 -0.408 -0.772 -5.303 -1.622 -0.193 0.115
O6 2.434 -0.361 -0.553 2.457 -0.320 -0.566 4.823 0.832 0.561 0.069
N7 0.523 -1.522 -0.264 0.520 -1.501 -0.256 -0.161 0.780 0.306 0.010
C8 0.351 -1.520 0.976 0.372 -1.567 0.982 -0.073 -1.460 -0.548 0.032
N9 -0.387 -2.728 1.571 -0.371 -2.720 1.555 0.926 2.072 0.501 0.012
O10 -0.895 -3.493 0.831 -0.885 -3.523 0.805 -0.965 -1.616 -1.546 0.040
O11 -0.408 -2.763 2.786 -0.393 -2.739 2.780 0.182 0.114 0.715 0.001
H12 1.112 1.880 0.462 1.101 1.906 0.492 -0.902 0.241 0.487 0.015
H13 -0.046 2.493 1.797 -0.053 2.514 1.791 -0.046 0.183 0.192 0.002
H14 -1.943 1.689 0.598 -1.956 1.679 0.588 -0.200 -0.206 -0.064 0.003
H15 -1.502 -0.119 -1.066 -1.488 -0.114 -1.059 0.096 -0.024 0.008 0.001
H16 -1.450 1.381 -1.899 -1.447 1.414 -1.889 -0.091 0.298 -0.097 0.004
H17 0.413 0.020 -2.611 0.399 0.005 -2.627 -0.202 -1.122 -2.382 0.029
H18 1.049 1.415 -1.781 1.072 1.409 -1.806 -0.164 -0.227 -0.337 0.003
H19 0.739 -0.907 1.763 0.719 -0.895 1.758 0.057 0.546 0.283 0.002

Sum of the work: 0.433 eV. Energy above the relaxed shape: 0.427 eV

N#CC[C@H]1C[C@H]1c1ccncc1

atom x y z x0 y0 z0 Fx Fy Fz work
N1 -3.482 0.904 -0.014 -3.423 0.925 0.040 3.897 1.741 -1.751 0.086
C2 -2.407 1.369 -0.309 -2.358 1.349 -0.104 -3.362 -1.528 4.173 0.361
C3 -0.977 1.882 -0.266 -1.002 1.858 -0.333 -3.403 -4.179 -2.597 0.180
C4 -0.559 1.177 -1.509 -0.360 1.182 -1.521 6.564 -1.369 1.144 0.643
C5 1.159 1.075 -1.578 1.137 1.135 -1.614 -2.442 0.531 0.754 0.029
C6 0.260 -0.123 -1.441 0.369 -0.127 -1.338 1.728 -1.304 3.160 0.260
C7 0.452 -0.762 -0.019 0.421 -0.783 -0.002 0.003 0.791 0.753 -0.002
C8 1.543 -0.690 0.902 1.552 -0.741 0.807 -0.998 0.564 -3.164 0.131
C9 1.444 -1.313 2.162 1.529 -1.380 2.042 11.479 5.570 -3.668 0.521
N10 0.538 -1.966 2.463 0.473 -2.042 2.517 -12.432 -8.012 4.093 0.819
C11 -0.669 -2.084 1.693 -0.611 -2.081 1.734 5.237 3.655 -1.064 0.136
C12 -0.690 -1.377 0.501 -0.685 -1.480 0.485 -2.700 -2.070 -0.840 0.107
H13 -0.350 1.807 0.562 -0.416 1.687 0.570 0.496 -1.515 1.655 0.081
H14 -1.108 2.855 -0.311 -1.063 2.935 -0.489 -0.216 4.953 -1.259 0.305
H15 -0.915 1.250 -2.466 -0.906 1.294 -2.447 -1.506 1.073 -1.741 0.000
H16 1.725 1.615 -0.724 1.690 1.567 -0.792 -1.110 -1.411 -1.663 0.110
H17 1.435 1.156 -2.574 1.594 1.259 -2.583 1.167 0.875 -1.379 0.144
H18 0.239 -0.982 -2.209 0.273 -0.816 -2.166 -0.205 1.963 0.854 0.178
H19 2.492 -0.362 0.518 2.446 -0.229 0.480 0.270 0.503 0.197 0.023
H20 2.494 -1.387 2.715 2.403 -1.360 2.680 -2.225 0.392 -0.494 0.115
H21 -1.490 -2.558 2.031 -1.464 -2.616 2.130 -2.146 -1.783 1.490 0.098
H22 -1.645 -1.514 -0.171 -1.598 -1.539 -0.091 1.903 0.556 1.348 0.092

Sum of the work: 4.416 eV. Energy above the relaxed shape: 4.409 eV

CC(=O)O[C@H]1COC(=O)[C@H]1C(C)(C)C

atom x y z x0 y0 z0 Fx Fy Fz work
C1 1.822 2.708 1.722 1.949 2.624 1.670 4.163 -7.237 -3.949 0.671
C2 0.523 2.333 0.909 0.609 2.481 1.018 1.259 18.623 13.862 2.188
O3 -0.332 3.260 1.271 -0.298 3.268 1.082 0.392 -3.993 -2.881 0.263
O4 0.576 1.396 0.293 0.532 1.320 0.331 -2.250 -12.414 -8.424 0.361
C5 -0.793 1.092 -0.291 -0.727 1.075 -0.312 4.509 -2.866 -3.025 0.205
C6 -0.840 1.772 -1.527 -0.819 1.874 -1.602 -1.940 7.186 -5.056 0.536
O7 -0.186 1.028 -2.558 -0.126 1.094 -2.585 0.398 0.120 -0.795 0.027
C8 -0.176 -0.269 -2.202 -0.051 -0.203 -2.188 0.331 2.525 3.608 0.129
O9 0.359 -1.176 -2.669 0.475 -1.040 -2.862 1.543 -2.677 -3.465 0.242
C10 -0.726 -0.289 -0.836 -0.746 -0.351 -0.840 -5.243 -1.544 -0.297 0.101
C11 -0.439 -1.361 0.070 -0.295 -1.523 0.052 5.466 -6.621 1.034 0.921
C12 -0.852 -2.937 -0.583 -0.836 -2.817 -0.560 -3.256 2.743 7.083 0.220
C13 -0.859 -1.266 1.571 -0.908 -1.341 1.439 -3.226 -14.090 -7.451 1.099
C14 1.123 -1.585 0.236 1.226 -1.636 0.169 1.446 -4.899 -3.204 0.307
H15 2.819 2.533 0.852 2.733 2.537 0.922 -2.668 0.854 2.311 0.197
H16 2.155 1.723 2.356 2.088 1.819 2.390 -1.044 2.389 -1.011 0.132
H17 2.014 3.577 2.229 2.007 3.583 2.170 -0.489 2.096 0.972 -0.021
H18 -1.509 1.109 0.361 -1.532 1.308 0.379 -3.739 1.311 3.997 0.209
H19 -0.281 2.910 -1.493 -0.338 2.844 -1.533 -1.641 -3.271 -0.107 0.157
H20 -1.942 1.991 -2.051 -1.858 2.000 -1.909 2.501 -0.489 2.135 0.254
H21 -1.896 -0.611 -1.158 -1.797 -0.533 -1.099 2.035 1.404 0.855 0.181
H22 -0.558 -3.212 -1.479 -0.456 -2.958 -1.571 1.739 -0.368 -4.488 0.248
H23 -2.115 -2.689 -0.674 -1.927 -2.804 -0.596 3.169 -1.849 0.691 0.431
H24 -0.289 -3.821 0.174 -0.530 -3.670 0.046 -2.537 2.615 -1.725 0.614
H25 -0.481 -0.569 1.898 -0.499 -0.466 1.946 6.799 12.456 6.542 0.737
H26 -0.608 -2.269 2.061 -0.693 -2.214 2.055 -0.406 1.747 -0.599 0.067
H27 -1.820 -1.174 1.395 -1.993 -1.231 1.382 -5.259 0.494 0.724 0.436
H28 1.780 -1.813 -0.807 1.681 -1.796 -0.806 -2.209 0.312 2.380 0.113
H29 1.656 -0.808 0.548 1.664 -0.747 0.618 1.708 3.724 1.748 0.182
H30 1.507 -2.473 0.946 1.469 -2.493 0.800 -1.555 1.720 -1.464 0.119

Sum of the work: 11.327 eV. Energy above the relaxed shape: 11.218 eV

C=C(/C=C\c1ccc(OC)cc1)c1cccs1

atom x y z x0 y0 z0 Fx Fy Fz work
C1 -2.617 -2.680 -1.370 -2.684 -2.662 -1.447 -0.735 0.182 0.051 0.024
C2 -2.263 -1.516 -0.797 -2.291 -1.572 -0.763 -1.161 -1.925 2.992 0.121
C3 -2.465 -1.439 0.709 -2.548 -1.491 0.689 -5.945 -4.254 -7.754 0.435
C4 -1.827 -0.925 1.601 -1.781 -0.946 1.651 8.094 4.107 5.793 0.288
C5 -0.351 -0.331 1.444 -0.440 -0.365 1.532 -5.145 -0.837 2.674 0.361
C6 0.633 -0.821 0.679 0.510 -0.850 0.637 -5.892 -6.719 -3.331 0.530
C7 1.772 -0.239 0.514 1.764 -0.258 0.514 3.633 -4.523 -5.597 0.028
C8 2.051 0.700 1.273 2.084 0.841 1.306 3.426 13.262 9.508 1.148
O9 3.313 1.613 1.262 3.270 1.503 1.258 -2.934 -3.645 -1.862 0.267
C10 4.045 1.103 0.159 4.209 1.061 0.296 12.554 -1.662 19.635 2.409
C11 1.238 1.390 2.363 1.158 1.320 2.234 -4.089 -8.179 -5.411 0.799
C12 -0.142 0.662 2.353 -0.080 0.715 2.348 4.138 5.691 3.382 0.271
C13 -1.754 -0.360 -1.434 -1.673 -0.430 -1.447 1.176 -6.536 -3.040 0.296
C14 -1.809 0.846 -1.107 -1.736 0.897 -1.110 -1.284 9.773 3.636 0.197
C15 -1.112 1.794 -1.952 -1.017 1.734 -2.003 1.539 -2.691 -2.275 0.212
C16 -0.475 0.998 -2.962 -0.407 1.029 -3.001 0.986 4.208 -1.054 0.119
S17 -0.803 -0.621 -2.892 -0.708 -0.650 -2.859 -0.389 -0.813 0.660 0.004
H18 -3.227 -3.506 -1.006 -3.141 -3.498 -0.937 0.569 0.410 1.083 0.063
H19 -2.543 -2.812 -2.398 -2.558 -2.731 -2.519 0.461 0.178 -1.930 0.121
H20 -3.354 -1.957 1.050 -3.480 -1.943 1.005 -0.372 -0.055 -0.388 0.032
H21 -2.222 -0.999 2.598 -2.199 -0.938 2.651 0.336 0.255 0.450 0.024
H22 0.341 -1.850 -0.015 0.278 -1.711 0.027 0.896 3.111 2.005 0.230
H23 2.449 -0.667 -0.223 2.469 -0.662 -0.196 0.061 0.364 0.258 0.005
H24 3.745 1.239 -0.609 3.803 1.139 -0.714 -6.753 3.066 -16.926 0.539
H25 5.136 1.672 0.435 5.068 1.716 0.393 -2.653 -0.972 -1.747 0.106
H26 4.474 0.083 0.390 4.515 0.031 0.485 -1.195 0.558 -0.638 -0.069
H27 1.482 2.242 2.857 1.432 2.164 2.852 0.890 2.056 1.349 -0.106
H28 -0.815 1.128 3.204 -0.791 1.096 3.070 0.669 -1.553 -2.233 0.182
H29 -2.359 1.341 -0.201 -2.273 1.251 -0.244 0.946 -1.610 -1.593 0.147
H30 -0.973 2.874 -1.916 -0.951 2.806 -1.907 -0.335 -0.470 0.364 0.014
H31 0.198 1.397 -3.837 0.199 1.403 -3.808 -1.492 -0.777 1.940 0.025

Sum of the work: 8.823 eV. Energy above the relaxed shape: 8.444 eV